# Tautomeric equilibria (computed, gas phase, 298.15 K, ±1.7 to 4 kJ/mol)

| tautomer A | tautomer B | ΔH (A to B) (kJ/mol) | ΔG (A to B) (kJ/mol) |
| --- | --- | --- | --- |
| CSc1c[nH]ncc1=O | CSc1cnncc1O | 10.5 | 10.1 |
| CSC1C=NN=CC1=O | CSc1cnncc1O | -94.7 | -92.9 |
| CSc1nc(C=O)n[nH]1 | CSc1n[nH]c(C=O)n1 | -4.8 | -3.6 |
| CSC1=NC(C=O)N=N1 | CSc1n[nH]c(C=O)n1 | -119.8 | -117.4 |
| CSc1nnc(C=O)[nH]1 | CSc1n[nH]c(C=O)n1 | -12.9 | -12.4 |
| CSC1=NC(=CO)N=N1 | CSc1n[nH]c(C=O)n1 | -80.9 | -81.8 |
| C=C1N=C(SC)C(C(=O)O)=CN1 | CSc1nc(C)ncc1C(=O)O | -81.5 | -84.3 |
| C=c1ncc(=C(O)O)c(SC)n1 | CSc1nc(C)ncc1C(=O)O | -164.7 | -166.8 |
| C=C1N=CC(C(=O)O)C(SC)=N1 | CSc1nc(C)ncc1C(=O)O | -125.0 | -125.6 |
| C=C1N=CC(C(=O)O)=C(SC)N1 | CSc1nc(C)ncc1C(=O)O | -106.8 | -108.0 |
| C=C1N=C(N=Cc2cccnc2N)NC(SC)=C1[N+](=O)[O-] | CSc1nc(N=Cc2cccnc2N)nc(C)c1[N+](=O)[O-] | -93.1 | -89.2 |
| CSc1nc(N=CC2C=CC=NC2=N)nc(C)c1[N+](=O)[O-] | CSc1nc(N=Cc2cccnc2N)nc(C)c1[N+](=O)[O-] | -164.5 | -161.6 |
| C=C1N=C(NC=C2C=CC=NC2=N)NC(SC)=C1[N+](=O)[O-] | CSc1nc(N=Cc2cccnc2N)nc(C)c1[N+](=O)[O-] | -155.5 | -153.0 |
| C=C1NC(N=Cc2cccnc2N)=NC(SC)=C1[N+](=O)[O-] | CSc1nc(N=Cc2cccnc2N)nc(C)c1[N+](=O)[O-] | -66.9 | -68.2 |
| CSc1[nH]cnc1P(C)C | CSc1nc[nH]c1P(C)C | -3.6 | -3.0 |
| CSc1ncc(C(O)=NC2CC2NS(=O)(=O)C2CCOCO2)nn1 | CSc1ncc(C(=O)NC2CC2NS(=O)(=O)C2CCOCO2)nn1 | -50.4 | -49.7 |
| CSc1ncnnc1P(CCSc1cnn[nH]1)C(O)F | CSc1ncnnc1P(CCSc1cn[nH]n1)C(O)F | -18.4 | -18.3 |
| CSc1ncnnc1P(CCSc1c[nH]nn1)C(O)F | CSc1ncnnc1P(CCSc1cn[nH]n1)C(O)F | -12.1 | -12.4 |
| CSc1ncsc1CN=c1[nH]sc(N(C)C)c1Sc1cnoc1 | CSc1ncsc1CNc1nsc(N(C)C)c1Sc1cnoc1 | -77.2 | -78.0 |